# Vibrations (calculated, gas phase, harmonic)

## C=CCCC(=O)[C@H](O)Oc1ccccc1, C12H14O3

Harmonic vibrations (cm^-1): 25, 41, 58, 76, 103, 121, 138, 190, 234, 264, 287, 336, 359, 419, 436, 479, 505, 530, 549, 580, 582, 615, 625, 678, 704, 766, 822, 830, 840, 893, 912, 923, 947, 981, 988, 999, 1016, 1029, 1033, 1045, 1063, 1104, 1115, 1136, 1170, 1177, 1199, 1231, 1251, 1266, 1311, 1326, 1332, 1360, 1368, 1391, 1398, 1454, 1473, 1477, 1492, 1495, 1533, 1640, 1651, 1694, 1778, 3035, 3052, 3054, 3066, 3114, 3149, 3158, 3185, 3192, 3204, 3212, 3221, 3242, 3698
Zero-point energy: 149.3 kcal/mol
Entropy at 298.15 K (vibrations below 60 cm^-1 counted as 60): 501.0 J/(mol K)
Rotational constants (GHz): 1.070, 0.344, 0.319

## C[S@](=O)c1cccc(CC#N)c1, C9H9NOS

Harmonic vibrations (cm^-1): 19, 49, 107, 121, 157, 193, 228, 261, 313, 339, 347, 364, 425, 441, 488, 544, 632, 687, 703, 704, 791, 853, 904, 934, 951, 969, 972, 977, 1002, 1014, 1091, 1115, 1128, 1187, 1216, 1244, 1303, 1330, 1336, 1348, 1452, 1464, 1470, 1472, 1513, 1629, 1647, 2302, 3044, 3058, 3098, 3155, 3159, 3176, 3177, 3192, 3208
Zero-point energy: 100.1 kcal/mol
Entropy at 298.15 K (vibrations below 60 cm^-1 counted as 60): 449.0 J/(mol K)
Rotational constants (GHz): 1.958, 0.422, 0.368

## CCC[C@H](C(=O)O)c1ccc(C#N)cc1, C12H13NO2

Harmonic vibrations (cm^-1): 33, 40, 51, 76, 83, 109, 128, 152, 234, 239, 257, 277, 307, 346, 408, 453, 471, 532, 549, 567, 609, 637, 664, 704, 744, 748, 793, 831, 853, 861, 883, 921, 943, 977, 996, 1041, 1053, 1084, 1119, 1133, 1140, 1178, 1200, 1221, 1224, 1261, 1270, 1310, 1319, 1335, 1342, 1365, 1406, 1417, 1420, 1449, 1483, 1500, 1509, 1515, 1546, 1612, 1658, 1810, 2281, 3028, 3038, 3041, 3066, 3075, 3096, 3113, 3121, 3186, 3192, 3210, 3211, 3761
Zero-point energy: 142.7 kcal/mol
Entropy at 298.15 K (vibrations below 60 cm^-1 counted as 60): 511.4 J/(mol K)
Rotational constants (GHz): 1.167, 0.288, 0.265

## NC(=O)[C@H]1CO[C@H](C=O)C1, C6H9NO3

Harmonic vibrations (cm^-1): 39, 46, 68, 142, 198, 286, 306, 341, 402, 437, 535, 596, 639, 691, 748, 788, 814, 848, 912, 941, 970, 991, 1059, 1074, 1100, 1116, 1131, 1200, 1241, 1251, 1304, 1321, 1346, 1356, 1369, 1394, 1407, 1510, 1523, 1622, 1765, 1784, 2948, 3019, 3063, 3089, 3129, 3132, 3142, 3576, 3724
Zero-point energy: 96.4 kcal/mol
Entropy at 298.15 K (vibrations below 60 cm^-1 counted as 60): 409.4 J/(mol K)
Rotational constants (GHz): 3.155, 0.823, 0.758

## NC(=O)[C@H]1CO[C@@H](C=O)C1, C6H9NO3

Harmonic vibrations (cm^-1): 40, 73, 124, 188, 212, 259, 323, 377, 395, 410, 538, 613, 631, 652, 746, 766, 827, 840, 919, 964, 993, 1030, 1062, 1068, 1101, 1119, 1125, 1203, 1253, 1292, 1321, 1325, 1340, 1375, 1389, 1395, 1413, 1503, 1527, 1648, 1757, 1770, 2976, 3022, 3084, 3097, 3119, 3146, 3149, 3560, 3713
Zero-point energy: 96.9 kcal/mol
Entropy at 298.15 K (vibrations below 60 cm^-1 counted as 60): 400.0 J/(mol K)
Rotational constants (GHz): 2.246, 1.099, 0.883